Reaction energies (computed, gas phase, 298.15 K, ±0.6 kcal/mol)

reaction: ΔH (kcal/mol) | Gibbs energy of reaction (kcal/mol)
C=CN1CCC(Br)C1 + water, O ⇌ CC(O)N1CCC(Br)C1: -10.6 | 0.8
CC(=O)NCCC#N + water, O ⇌ acetic acid, CC(=O)O + N#CCCN: 6.2 | 5.1
CS(=O)C1CC=CCC1 + hydrogen bromide, Br ⇌ CS(=O)C1CCC(Br)CC1: -17.6 | -6.5
O=[N+]([O-])C1COC(F)C1 + chlorine, ClCl ⇌ O=[N+]([O-])C1(Cl)COC(F)C1 + hydrogen chloride, Cl: -24.0 | -23.2
C[SiH2][N+](=O)[O-] + chlorine, ClCl ⇌ O=[N+]([O-])[SiH2]CCl + hydrogen chloride, Cl: -22.5 | -22.2
NC1CN(Cl)CCO1 + chlorine, ClCl ⇌ NC1OCCN(Cl)C1Cl + hydrogen chloride, Cl: -31.4 | -30.6